Computed electron affinities of radicals (gas phase, 298.15 K, from a machine-learned potential, ±3 kJ/mol)

| radical | anion | electron affinity (kJ/mol) |
| --- | --- | --- |
| COCNC(=O)[C](N)Cc1ccccc1 | COCNC(=O)[C-](N)Cc1ccccc1 | 137.8 |
| COCNC(=O)C([NH])Cc1ccccc1 | COCNC(=O)C([NH-])Cc1ccccc1 | 181.1 |
| COC[N]C(=O)C(N)Cc1ccccc1 | COC[N-]C(=O)C(N)Cc1ccccc1 | 299.6 |